# Acidities, calculated (gas phase, 298.15 K, machine-learned potential, ±0.5 kcal/mol)

## N#CCC1CC(=O)OC1=O

| ion formed | atom | deprotonation enthalpy (kcal/mol) |
| --- | --- | --- |
| N#CC[C-]1CC(=O)OC1=O | C | 337.2 |
| N#CCC1[CH-]C(=O)OC1=O | C | 338.5 |
| N#C[CH-]C1CC(=O)OC1=O | C | 352.7 |

## NC1CC(=O)OC1=O

| ion formed | atom | deprotonation enthalpy (kcal/mol) |
| --- | --- | --- |
| NC1[CH-]C(=O)OC1=O | C | 345.6 |
| N[C-]1CC(=O)OC1=O | C | 350.0 |
| [NH-]C1CC(=O)OC1=O | N | 368.4 |

## NCC1CC(=O)OC1=O

| ion formed | atom | deprotonation enthalpy (kcal/mol) |
| --- | --- | --- |
| NCC1[CH-]C(=O)OC1=O | C | 346.8 |
| NC[C-]1CC(=O)OC1=O | C | 348.7 |
| [NH-]CC1CC(=O)OC1=O | N | 375.2 |